# Computed bonds broken and formed (isolated molecules, 298.15 K, bond dissociation enthalpies in kcal/mol, ±0.6 kcal/mol)

CSC(COc1ccccc1)OC(C)=O + C -> CC(C)=O + CSC(O)COc1ccccc1
Broken: C-O in CSC(COc1ccccc1)OC(C)=O 95.4, C-H in C 104.7
Formed: C-C in CC(C)=O 84.2, O-H in CSC(O)COc1ccccc1 103.9
ΔH = 200.1 - 188.1 = 12.0 kcal/mol

NC(=O)CNc1cccc(F)c1 + OO -> OCNc1cccc(F)c1 + NC(=O)O
Broken: C-C in NC(=O)CNc1cccc(F)c1 79.8, O-O in OO 50.1
Formed: C-O in OCNc1cccc(F)c1 89.8, C-O in NC(=O)O 109.2
ΔH = 129.9 - 199.0 = -69.1 kcal/mol